Electron affinities of radicals, calculated (isolated molecules, 298.15 K, from a machine-learned potential, ±0.5 kcal/mol)

radical: anion | electron affinity (kcal/mol)
[NH]CC(CF)c1ccc(N)cc1: [NH-]CC(CF)c1ccc(N)cc1 | 26.3
CCN1CCOC([NH])C1: CCN1CCOC([NH-])C1 | 30.4
C=CC=C[N]CC=C: C=CC=C[N-]CC=C | 35.4
CC(C[CH]C(N)=O)Cc1ccccc1: CC(C[CH-]C(N)=O)Cc1ccccc1 | 36.9
[NH]c1ccc(C(CN)CF)cc1: [NH-]c1ccc(C(CN)CF)cc1 | 44.1
CSc1cccc([N]CC(C)C)c1: CSc1cccc([N-]CC(C)C)c1 | 44.2
[CH2]C(=O)OC(C=C)CF: C=CC(CF)OC([CH2-])=O | 46.6
N#C[C]1CC1c1ccccc1: N#C[C-]1CC1c1ccccc1 | 48.7
[CH2]S(=O)(=O)c1cc(C=C)cc(OC)c1: C=Cc1cc(OC)cc(S([CH2-])(=O)=O)c1 | 55.9
[O]Cc1ccc(O[N+](=O)[O-])cc1: O=[N+]([O-])Oc1ccc(C[O-])cc1 | 58.0
CC(CCC([NH])=O)Cc1ccccc1: CC(CCC([NH-])=O)Cc1ccccc1 | 70.9